Geometry, computed (gas phase, Å, at the energy minimum)

31
C10H14N3O3P
H 1.6306 -1.4483 -1.8383
H -1.0734 -1.8278 -0.5957
C -1.0263 2.1429 0.7718
C -0.5470 -2.7818 -0.6038
H -0.0670 -2.8915 -1.5751
C 2.3992 -1.5178 -1.0705
C 0.4607 -2.8670 0.5357
C -0.8134 1.3914 1.9136
O -0.7489 0.9315 -3.0084
H 3.0969 -0.6896 -1.1844
H 0.9219 0.5048 -1.3923
H 2.9549 -2.4448 -1.2119
C 0.6511 -0.0634 0.6510
C 0.0260 0.2814 1.8692
O -2.1546 3.7158 2.0260
H -0.5098 3.7730 -1.5426
H -1.2882 -3.5755 -0.5136
H 1.0737 -0.9975 3.0410
H -0.0368 -0.0514 3.8659
P 1.7387 -1.5331 0.6360
C -0.5415 2.6984 -1.6513
C 0.4288 0.7381 -0.4626
H -1.3105 1.6781 2.8284
H -0.9142 0.8428 -3.9495
N -1.9521 3.2757 0.9033
C -0.4177 1.8521 -0.4503
N -0.6598 2.3263 -2.8690
O -2.4743 3.7057 -0.1159
N 0.1914 -0.5072 2.9984
H -0.0532 -2.8535 1.4989
H 1.0148 -3.8079 0.4957

Structure: CC[P@@](C)c1cc(/C=N\O)c([N+](=O)[O-])cc1N

36
C11H13ClN5O4PS
N 2.3463 0.5171 -0.9297
H -2.9322 1.4606 0.0279
O 0.4099 -2.4301 0.9953
H -2.1016 -2.6211 0.9713
N 2.1404 -4.3888 1.7042
C -1.7649 -1.6160 0.7692
H 2.2689 -0.3419 -1.4627
C -2.6530 -0.5823 0.5396
C -0.4066 -1.3424 0.7322
H -1.0894 2.4980 -3.2399
Cl -4.3500 -0.8924 0.5986
C -0.8384 0.9781 0.1954
H -2.6285 3.2915 -0.6932
C -2.2021 0.6941 0.2361
H -1.4772 4.2933 -1.5388
N 3.1055 -5.2752 1.6023
C 1.2622 -2.7954 0.0159
H 0.3076 3.3283 1.8595
H 3.3905 -5.8607 2.3699
O 1.8942 1.6149 1.2182
H -0.2979 4.6826 0.8935
H -1.4433 3.5104 1.5770
H -2.7905 2.9554 -3.1836
S 1.8198 0.3363 0.5921
P -0.2634 2.6445 -0.3879
N 3.0849 -4.4457 -0.3193
H 1.9189 1.3237 -1.3731
C -1.9826 2.4967 -2.6156
C -0.4502 3.6329 1.1438
C -1.7321 3.2534 -1.3158
C 2.1502 -3.8796 0.4789
O 2.5038 -0.7818 1.1475
H -2.2538 1.4582 -2.4279
N 3.6896 -5.3362 0.4144
O 1.2876 -2.3266 -1.0868
C 0.0775 -0.0539 0.4916

Structure: CC[P@@](C)c1cc(Cl)cc(OC(=O)c2nn[nH]n2)c1S(N)(=O)=O

35
C12H14N5O3P
H 3.2130 -1.5077 1.5929
N -3.9724 0.0853 -1.6783
H -2.2679 2.8893 -3.4806
H 0.8045 -2.2758 1.8300
C -2.7287 2.0832 -2.9265
O -2.4009 1.0099 1.1641
C -0.1698 1.6845 -0.5338
H -0.3472 -2.5574 0.5047
H 0.2373 3.3996 0.7082
H 3.6243 -2.9665 0.6858
H 4.6767 -1.5345 -1.1117
C 0.5091 2.3816 0.4665
P 1.8192 -1.8487 -0.3648
N 1.8749 0.5843 0.9225
C -2.2240 1.6823 -1.6998
H -2.6578 -0.1835 2.8463
C 4.5185 -1.1598 -0.1005
C 1.2761 -0.1158 -0.0411
H -0.9726 0.0687 2.3394
N -3.7923 1.5068 -3.4751
N -4.4000 0.5097 -2.8453
H 0.9198 -3.7433 0.8342
H 5.4492 -1.2764 0.4529
C -1.9494 0.5354 2.4462
C 0.2341 0.4074 -0.8248
O -1.1621 2.3642 -1.1956
N 1.4977 1.8466 1.1637
O -2.4102 -1.1220 0.4339
C 0.6870 -2.6788 0.8234
C -2.5523 0.0545 0.2478
C 3.3831 -1.9046 0.5923
H -0.2150 -0.1889 -1.6081
H 4.2987 -0.0951 -0.1591
C -2.9123 0.6493 -1.0832
H -1.8879 1.4159 3.0737

Structure: CC[P@@](C)c1cc(Oc2cnnnc2C(=O)OC)cnn1

25
C9H13OPS
H -0.2328 1.9346 -1.5549
H -1.9633 -2.1758 -0.2740
O 2.1753 -0.4915 3.6964
H 1.5617 1.0166 -0.4664
H 0.2931 -0.4339 -3.7332
H 0.0853 -2.0299 3.1059
C 0.6728 -0.5498 -2.7183
P -0.7385 -0.4552 -1.5487
C -1.1412 1.3380 -1.6694
C 1.9082 0.3455 1.5145
H -3.1079 1.1753 -0.7731
C 0.4078 -1.3609 2.3165
C -0.2733 -1.3543 1.0946
S -1.6350 -2.4725 0.9932
H 1.7910 -1.1306 4.3009
H 1.1390 -1.5304 -2.6384
H 1.4255 0.2169 -2.5346
C 0.1320 -0.4961 0.0602
C 1.2284 0.3407 0.3108
H -1.8294 1.5750 0.3700
H 2.7524 0.9963 1.6881
H -1.5113 1.5045 -2.6837
H -2.4363 2.8064 -0.7361
C 1.4875 -0.5182 2.5231
C -2.1910 1.7495 -0.6433

Structure: CC[P@@](C)c1ccc(O)cc1S

35
C10H14N7O2PS
H -0.1096 0.5231 3.2085
C -2.5334 -1.0966 -0.8210
H 2.6975 1.7621 3.4356
N -2.7713 -1.8371 0.2305
C 0.5274 -2.1606 2.4532
H 0.6429 -2.5766 3.4539
H -1.7159 -1.5581 -2.7258
P 1.7309 -0.7864 2.2542
H 2.3920 0.3449 -2.5260
N -2.3582 -3.0881 -0.1304
C 1.6935 0.3233 -1.7019
C 0.9675 0.4578 3.3793
O 0.9671 1.0738 -4.4143
H 1.2034 2.5291 3.9734
C -0.5533 0.6267 -0.8847
H -0.5078 -1.8448 2.3186
C 1.1693 -0.1442 0.6221
H 3.1139 -0.3633 -0.2484
O -1.2178 0.0329 -3.8200
H 0.7493 -2.9467 1.7333
N -2.8513 0.2822 -0.9860
C -0.1562 0.2293 0.3826
H 1.1009 0.0633 4.3893
S -0.1781 0.9909 -3.5776
C 2.0858 -0.0792 -0.4270
H 1.4801 2.2425 2.2577
N -2.0233 -1.8470 -1.8028
H -1.6849 2.5113 -2.9649
N -1.9208 -3.1062 -1.3413
N -1.9020 1.0850 -1.0938
C 1.6250 1.8275 3.2555
N -0.8964 2.4441 -3.5970
C 0.3721 0.6766 -1.9308
H -0.2422 3.2099 -3.5261
H -0.8963 0.1987 1.1719

Structure: CC[P@@](C)c1ccc(S(N)(=O)=O)c(/N=N\c2nnn[nH]2)c1

44
C13H22N3O5P
H 2.6798 -0.3007 -2.5155
H 2.5912 2.3226 -0.9497
O 1.2872 -1.0199 1.3454
H -4.8563 -0.2629 0.3106
H 5.2653 -1.3189 0.3768
H -5.7843 2.4827 2.1591
H 3.7618 0.2289 1.7238
C -4.8069 2.0085 2.2358
H -0.7293 -0.2618 -2.0613
H 3.7272 -2.5678 2.5549
C 2.3257 -1.8944 0.9489
O 1.0961 0.1479 -1.3099
C 3.6086 -1.7883 1.8054
C 2.8023 1.7623 -1.8580
H -5.2048 -0.2802 -2.1863
C 0.1097 -1.2222 0.7540
C 0.2739 -0.0837 -2.4380
H 4.6720 -3.0001 0.2911
C 3.1542 -1.5276 -0.3096
C -4.5694 0.4668 -1.7133
H -4.1952 2.5963 2.9170
H 0.2620 0.7782 -3.1102
H 1.9573 -2.9165 0.8718
H 3.8541 1.8691 -2.1136
C 2.4604 0.3119 -1.6280
H -3.5382 0.1268 -1.7820
N -0.6517 0.7018 2.0748
H -4.9243 1.0011 2.6327
O -1.7786 1.5247 2.0160
O 3.2329 -0.1361 -0.5567
C 4.3988 -1.9660 0.4877
H 2.1984 2.1631 -2.6700
H -6.0209 0.9628 -0.1878
C -2.5291 1.0836 0.9894
H 2.9069 -2.0631 -1.2273
H -4.6656 1.3972 -2.2722
N 3.8757 -0.5027 2.4161
N -2.0062 0.0613 0.3815
C -0.8467 -0.1309 1.0913
H 3.1865 -0.3176 3.1343
C -4.9723 0.6620 -0.2554
H 0.6107 -0.9648 -2.9905
P -4.0386 2.0162 0.5675
O -0.1805 -2.1499 0.0492

Structure: CC[P@@](C)c1nc(C(=O)O[C@@H]2[C@H](N)C[C@@H]2O[C@H](C)OC)no1